## Effects of one substituent (computed, isolated molecules, 298.15 K, from a machine-learned potential, ±0.02 eV)

### Bond dissociation enthalpy

substituent       molecule               product                        bond dissociation enthalpy (eV)
trimethylsilyl    C[Si](C)(C)C1=CC1CF    C[Si](C)(C)C1=[C]C1CF + [H]    4.610
H                 FCC1C=C1               FCC1[C]=C1 + [H]               4.731
cyclopropyl       FCC1C=C1C1CC1          FCC1[C]=C1C1CC1 + [H]          4.745
4-cyanophenyl     N#Cc1ccc(C2=CC2CF)cc1  N#Cc1ccc(C2=[C]C2CF)cc1 + [H]  4.759
hydroxy           OC1=CC1CF              OC1=[C]C1CF + [H]              4.869
trifluoromethoxy  FCC1C=C1OC(F)(F)F      FCC1[C]=C1OC(F)(F)F + [H]      4.964

substituent     molecule                   product                            bond dissociation enthalpy (eV)
fluoro          OCc1ccc(F)cc1              OCc1[c]cc(F)cc1 + [H]              4.862
ethynyl         C#Cc1ccc(CO)cc1            C#Cc1c[c]c(CO)cc1 + [H]            4.864
chloro          OCc1ccc(Cl)cc1             OCc1[c]cc(Cl)cc1 + [H]             4.865
methoxy         COc1ccc(CO)cc1             COc1c[c]c(CO)cc1 + [H]             4.882
isopropyl       CC(C)c1ccc(CO)cc1          CC(C)c1c[c]c(CO)cc1 + [H]          4.882
methyl          Cc1ccc(CO)cc1              Cc1c[c]c(CO)cc1 + [H]              4.885
hydroxy         OCc1ccc(O)cc1              OCc1[c]cc(O)cc1 + [H]              4.888
formyl          O=Cc1ccc(CO)cc1            O=Cc1c[c]c(CO)cc1 + [H]            4.889
carbamoyl       NC(=O)c1ccc(CO)cc1         NC(=O)c1c[c]c(CO)cc1 + [H]         4.891
acetoxy         CC(=O)Oc1ccc(CO)cc1        CC(=O)Oc1c[c]c(CO)cc1 + [H]        4.896
phosphono       O=P(O)(O)c1ccc(CO)cc1      O=P(O)(O)c1c[c]c(CO)cc1 + [H]      4.897
cyano           N#Cc1ccc(CO)cc1            N#Cc1c[c]c(CO)cc1 + [H]            4.904
4-fluorophenyl  OCc1ccc(-c2ccc(F)cc2)cc1   OCc1[c]cc(-c2ccc(F)cc2)cc1 + [H]   4.908
hydroxymethyl   OCc1ccc(CO)cc1             OCc1[c]cc(CO)cc1 + [H]             4.910
methylsulfonyl  CS(=O)(=O)c1ccc(CO)cc1     CS(=O)(=O)c1c[c]c(CO)cc1 + [H]     4.911
diazomethyl     [N-]=[N+]=Cc1ccc(CO)cc1    [N-]=[N+]=Cc1c[c]c(CO)cc1 + [H]    4.911
mercapto        OCc1ccc(S)cc1              OCc1[c]cc(S)cc1 + [H]              4.912
nitroamino      O=[N+]([O-])Nc1ccc(CO)cc1  O=[N+]([O-])Nc1c[c]c(CO)cc1 + [H]  4.913
vinyl           C=Cc1ccc(CO)cc1            C=Cc1c[c]c(CO)cc1 + [H]            4.917
nitro           O=[N+]([O-])c1ccc(CO)cc1   O=[N+]([O-])c1c[c]c(CO)cc1 + [H]   4.917

### Deprotonation enthalpy

substituent                molecule                        product                             deprotonation enthalpy (eV)
carboxy                    N#CCCC(=O)SCC(=O)O              N#CC[CH-]C(=O)SCC(=O)O              14.226
carbamoyl                  N#CCCC(=O)SCC(N)=O              N#CC[CH-]C(=O)SCC(N)=O              14.568
acetyl                     CC(=O)CSC(=O)CCC#N              CC(=O)CSC(=O)[CH-]CC#N              14.727
4-(trifluoromethyl)phenyl  N#CCCC(=O)SCc1ccc(C(F)(F)F)cc1  N#CC[CH-]C(=O)SCc1ccc(C(F)(F)F)cc1  14.751
methylthio                 CSCSC(=O)CCC#N                  CSCSC(=O)[CH-]CC#N                  14.881
fluoromethyl               N#CCCC(=O)SCCF                  N#CC[CH-]C(=O)SCCF                  14.882
cyclobutyl                 N#CCCC(=O)SCC1CCC1              N#CC[CH-]C(=O)SCC1CCC1              15.090
H                          CSC(=O)CCC#N                    CSC(=O)[CH-]CC#N                    15.157